# Acidities of CC(C)C(C)(C)CO, calculated (gas phase, 298.15 K, machine-learned potential, ±0.5 kcal/mol)

ion formed: atom, deprotonation enthalpy (kcal/mol)
- CC(C)C(C)(C)C[O-]: O, 372.1